## Enthalpies of isomers (calculated, gas phase, 298.15 K, ±0.19 kcal/mol)

### C5H9NOS

{"isomer": "CSC/C=C/C(N)=O", "delta_h_relative_to_the_lowest_isomer_listed_kcal_per_mol": 0.0}
{"isomer": "CSC/C=C\\C(N)=O", "delta_h_relative_to_the_lowest_isomer_listed_kcal_per_mol": 0.5}

### C4H4F5NO

{"isomer": "O/N=C(\\CC(F)F)C(F)(F)F", "delta_h_relative_to_the_lowest_isomer_listed_kcal_per_mol": 0.0}
{"isomer": "O/N=C(/CC(F)F)C(F)(F)F", "delta_h_relative_to_the_lowest_isomer_listed_kcal_per_mol": 3.2}

### C6H14N2O

{"isomer": "CN(C)[C@@H]1C[C@H](N)CO1", "delta_h_relative_to_the_lowest_isomer_listed_kcal_per_mol": 0.0}
{"isomer": "CN(C)[C@@H]1C[C@@H](N)CO1", "delta_h_relative_to_the_lowest_isomer_listed_kcal_per_mol": 0.2}